Isomers of C6H12N2OS, computed (isolated molecules, 298.15 K, machine-learned potential, ±0.8 kJ/mol):

| isomer | enthalpy above the lowest of these (kJ/mol) |
| --- | --- |
| NN[C@]12COC[C@H]1CCS2 | 0.0 |
| NN[C@]12COC[C@@H]1CCS2 | 47.4 |